# Bond strengths of CSCCCCCSC (calculated, isolated molecules, 298.15 K, machine-learned potential, ±0.5 kcal/mol)

bond	radicals formed	bond dissociation enthalpy (kcal/mol)
C-S	C[S] + [CH2]CCCCSC	72.9
C-S	[CH3] + CSCCCCC[S]	73.2
C-C	[CH2]SC + [CH2]CCCSC	81.5
C-C	[CH2]CSC + [CH2]CCSC	88.1
C-H	CS[CH]CCCCSC + [H]	92.2
C-H	[CH2]SCCCCCSC + [H]	93.8
C-H	CSC[CH]CCCSC + [H]	97.5
C-H	CSCC[CH]CCSC + [H]	98.6